Calculated vibrations of C=CCNC(=O)OCCl, C5H8ClNO2 (gas phase, harmonic)

Frequencies (harmonic, cm-1): 37, 47, 90, 93, 133, 254, 307, 340, 406, 503, 542, 554, 660, 678, 744, 786, 843, 915, 945, 984, 1018, 1027, 1060, 1123, 1163, 1289, 1301, 1319, 1352, 1387, 1418, 1455, 1481, 1491, 1501, 1700, 1817, 3060, 3110, 3128, 3152, 3162, 3210, 3246, 3646
Zero-point energy: 83.6 kcal/mol
Entropy at 298.15 K (vibrations below 60 cm^-1 counted as 60): 414.4 J/(mol K)
Rotational constants (GHz): 1.943, 0.951, 0.770